Computed bond strengths (gas phase, 298.15 K, some bonds left out, machine-learned potential, ±0.5 kcal/mol)

O=C1OCCC1C(F)(F)F

bond	radicals formed	bond dissociation enthalpy (kcal/mol)
C-C	O=C1[CH]CCO1 + F[C](F)F	91.4
C-F	O=C1OCCC1[C](F)F + [F]	126.5
C-H	O=C1O[CH]CC1C(F)(F)F + [H]	97.5
C-H	O=C1OC[CH]C1C(F)(F)F + [H]	99.5
C-H	O=C1OCC[C]1C(F)(F)F + [H]	97.2

CC(C)C(CC#N)CCF

bond	radicals formed	bond dissociation enthalpy (kcal/mol)
C-C	[CH3] + C[CH]C(CC#N)CCF	87.3
C-C	C[CH]C + N#CC[CH]CCF	86.6
C-C	CC(C)[CH]CCF + [CH2]C#N	81.6
C-C	[CH2]C(CCF)C(C)C + [C]#N	121.2
C-C	CC(C)[CH]CC#N + [CH2]CF	89.2
C-C	[CH2]C(CC#N)C(C)C + [CH2]F	91.5
C-F	[CH2]CC(CC#N)C(C)C + [F]	112.7
C-H	[CH2]C(C)C(CC#N)CCF + [H]	101.7
C-H	C[C](C)C(CC#N)CCF + [H]	96.9
C-H	CC(C)[C](CC#N)CCF + [H]	97.8
C-H	CC(C)C([CH]C#N)CCF + [H]	91.9
C-H	CC(C)C([CH]CF)CC#N + [H]	99.0
C-H	CC(C)C(CC#N)C[CH]F + [H]	98.9

C=CCC=CC=N

bond	radicals formed	bond dissociation enthalpy (kcal/mol)
C-C	[CH]=C + [CH2]C=CC=N	82.2
C-C	[CH2]C=C + [CH]=CC=N	87.3
C-C	[CH]=CCC=C + [CH]=N	104.1
C-H	[CH]=CCC=CC=N + [H]	111.3
C-H	C=[C]CC=CC=N + [H]	108.5
C-H	C=C[CH]C=CC=N + [H]	74.8
C-H	C=CC[C]=CC=N + [H]	108.9
C-H	C=CCC=[C]C=N + [H]	106.6
C-H	C=CCC=C[C]=N + [H]	96.8
N-H	C=CCC=CC=[N] + [H]	91.1

O=C1NC(=O)C(CO)C1O

bond	radicals formed	bond dissociation enthalpy (kcal/mol)
C-C	O=C1[CH]C(O)C(=O)N1 + [CH2]O	85.5
C-O	[CH2]C1C(=O)NC(=O)C1O + [OH]	95.9
C-O	O=C1[CH]C(CO)C(=O)N1 + [OH]	89.1
C-H	O=C1NC(=O)C(O)[C]1CO + [H]	95.3
C-H	O=C1NC(=O)C([CH]O)C1O + [H]	94.5
O-H	[O]CC1C(=O)NC(=O)C1O + [H]	106.5
C-H	O=C1NC(=O)C(CO)[C]1O + [H]	84.3
O-H	[O]C1C(=O)NC(=O)C1CO + [H]	109.1

C=C(C)C1C=COC1

bond	radicals formed	bond dissociation enthalpy (kcal/mol)
C-C	C=[C]C1C=COC1 + [CH3]	100.0
C-C	C=[C]C + [CH]1C=COC1	81.0
C-H	[CH]=C(C)C1C=COC1 + [H]	112.0
C-H	[CH2]C(=C)C1C=COC1 + [H]	88.8
C-H	C=C(C)[C]1C=COC1 + [H]	74.7
C-H	C=C(C)C1[C]=COC1 + [H]	118.5
C-H	C=C(C)C1C=[C]OC1 + [H]	115.9
C-H	C=C(C)C1[CH]OC=C1 + [H]	93.9

CS(=O)(=O)c1ccc(N=[N+]=[N-])cc1

bond	radicals formed	bond dissociation enthalpy (kcal/mol)
C-S	[CH3] + [N-]=[N+]=Nc1ccc([S](=O)=O)cc1	71.9
C-S	C[S](=O)=O + [N-]=[N+]=Nc1cc[c]cc1	83.7
C-N	CS(=O)(=O)c1cc[c]cc1 + [N]=[N+]=[N-]	88.6
C-H	[CH2]S(=O)(=O)c1ccc(N=[N+]=[N-])cc1 + [H]	104.2
C-H	CS(=O)(=O)c1[c]cc(N=[N+]=[N-])cc1 + [H]	114.6
C-H	CS(=O)(=O)c1c[c]c(N=[N+]=[N-])cc1 + [H]	114.1